Vibrations, computed (gas phase, harmonic)

CCOc1cccnc1C, C8H11NO

Harmonic vibrations (cm^-1): 65, 114, 125, 151, 170, 253, 293, 304, 346, 455, 491, 553, 564, 608, 740, 780, 802, 840, 856, 922, 946, 978, 991, 1062, 1088, 1092, 1144, 1157, 1190, 1216, 1259, 1307, 1312, 1328, 1403, 1410, 1432, 1472, 1487, 1494, 1494, 1504, 1510, 1532, 1626, 1637, 3014, 3046, 3054, 3058, 3109, 3135, 3143, 3158, 3182, 3204, 3222
Zero-point energy: 466 kJ/mol
Entropy at 298.15 K (vibrations below 60 cm^-1 counted as 60): 404.9 J/(mol K)
Rotational constants (GHz): 2.547, 0.931, 0.690

CCOc1cccnc1C(N)=O, C8H10N2O2

Harmonic vibrations (cm^-1): 36, 56, 97, 117, 184, 220, 259, 296, 315, 354, 359, 424, 455, 523, 552, 617, 626, 636, 710, 729, 817, 822, 824, 863, 934, 958, 1000, 1070, 1082, 1094, 1132, 1145, 1157, 1181, 1251, 1266, 1302, 1319, 1383, 1400, 1432, 1473, 1490, 1490, 1507, 1519, 1592, 1614, 1629, 1760, 3017, 3051, 3102, 3129, 3148, 3182, 3199, 3214, 3593, 3739
Zero-point energy: 463 kJ/mol
Entropy at 298.15 K (vibrations below 60 cm^-1 counted as 60): 438.4 J/(mol K)
Rotational constants (GHz): 1.280, 0.873, 0.537